**Bond dissociation enthalpies, computed (isolated molecules, 298.15 K, some bonds left out, ±0.6 kcal/mol)**

C=CC(SC=CCO)C(N)=O

bond: radicals formed | bond dissociation enthalpy (kcal/mol)
- N-H: C=CC(SC=CCO)C([NH])=O + hydrogen atom, [H] | 112.6
- C-H: [CH]=CC(SC=CCO)C(N)=O + hydrogen atom, [H] | 112.0
- C-H: C=[C]C(SC=CCO)C(N)=O + hydrogen atom, [H] | 109.2
- C-H: C=CC(SC=[C]CO)C(N)=O + hydrogen atom, [H] | 107.8
- O-H: C=CC(SC=CC[O])C(N)=O + hydrogen atom, [H] | 107.2
- C-H: C=CC(S[C]=CCO)C(N)=O + hydrogen atom, [H] | 102.7
- C-N: C=CC([C]=O)SC=CCO + amino radical, [NH2] | 100.8
- C-C: [CH]=CSC(C=C)C(N)=O + [CH2]O | 99.5
- C-C: vinyl radical, [CH]=C + NC(=O)[CH]SC=CCO | 89.8
- C-S: C=CC([S])C(N)=O + [CH]=CCO | 87.9
- C-H: C=C[C](SC=CCO)C(N)=O + hydrogen atom, [H] | 82.0
- C-H: C=CC(SC=C[CH]O)C(N)=O + hydrogen atom, [H] | 81.0
- C-O: [CH2]C=CSC(C=C)C(N)=O + hydroxyl radical, [OH] | 78.1
- C-C: C=C[CH]SC=CCO + N[C]=O | 69.5
- C-S: C=C[CH]C(N)=O + OCC=C[S] | 50.1

O=C(O)CNC(C(=O)O)c1ccc(Cl)cc1

- C-H: O=C(O)CNC(C(=O)O)c1c[c]c(Cl)cc1 + hydrogen atom, [H] | 114.4
- C-H: O=C(O)CNC(C(=O)O)c1[c]cc(Cl)cc1 + hydrogen atom, [H] | 114.1
- O-H: [O]C(=O)C(NCC(=O)O)c1ccc(Cl)cc1 + hydrogen atom, [H] | 110.6
- C-O: O=[C]C(NCC(=O)O)c1ccc(Cl)cc1 + hydroxyl radical, [OH] | 109.9
- C-O: O=[C]CNC(C(=O)O)c1ccc(Cl)cc1 + hydroxyl radical, [OH] | 108.9
- N-H: O=C(O)C[N]C(C(=O)O)c1ccc(Cl)cc1 + hydrogen atom, [H] | 99.6
- C-Cl: O=C(O)CNC(C(=O)O)c1cc[c]cc1 + chlorine atom, [Cl] | 97.1
- C-C: O=[C]O + [CH2]NC(C(=O)O)c1ccc(Cl)cc1 | 85.5
- C-C: O=C(O)[CH]NCC(=O)O + Clc1cc[c]cc1 | 85.4
- C-N: [CH2]C(=O)O + [NH]C(C(=O)O)c1ccc(Cl)cc1 | 81.2
- C-H: O=C(O)[CH]NC(C(=O)O)c1ccc(Cl)cc1 + hydrogen atom, [H] | 80.9
- C-H: O=C(O)CN[C](C(=O)O)c1ccc(Cl)cc1 + hydrogen atom, [H] | 77.3
- C-C: O=C(O)CN[CH]c1ccc(Cl)cc1 + O=[C]O | 73.2
- C-N: [NH]CC(=O)O + O=C(O)[CH]c1ccc(Cl)cc1 | 67.5

CN=C(Cc1ccc(F)cc1)S(C)=O

- C-F: CN=C(Cc1cc[c]cc1)S(C)=O + fluorine atom, [F] | 126.5
- C-H: CN=C(Cc1c[c]c(F)cc1)S(C)=O + hydrogen atom, [H] | 115.1
- C-H: CN=C(Cc1[c]cc(F)cc1)S(C)=O + hydrogen atom, [H] | 112.4
- C-H: [CH2]S(=O)C(Cc1ccc(F)cc1)=NC + hydrogen atom, [H] | 100.1
- C-C: [CH2]C(=NC)S(C)=O + Fc1cc[c]cc1 | 93.2
- C-H: [CH2]N=C(Cc1ccc(F)cc1)S(C)=O + hydrogen atom, [H] | 87.2
- C-H: CN=C([CH]c1ccc(F)cc1)S(C)=O + hydrogen atom, [H] | 83.0
- C-C: CN=[C]S(C)=O + [CH2]c1ccc(F)cc1 | 76.5
- C-S: CN=C(Cc1ccc(F)cc1)[S]=O + methyl radical, [CH3] | 52.1
- C-S: CN=[C]Cc1ccc(F)cc1 + C[S]=O | 50.8